**Computed electron affinities of radicals (isolated molecules, 298.15 K, machine-learned potential, ±2 kJ/mol)**

radical                 anion                    electron affinity (kJ/mol)
CP(C)C1CCC1C[NH]        CP(C)C1CCC1C[NH-]        106
COC(=O)[CH]CCCl         COC(=O)[CH-]CCCl         192
C[C](C#N)CS(C)(=O)=O    C[C-](C#N)CS(C)(=O)=O    202
O=C([CH]C1CCC1)OO       O=C([CH-]C1CCC1)OO       209
[O]OC(=O)CC1CCC1        O=C(CC1CCC1)O[O-]        234
c1cc2c(nn1)OC[N]2       c1cc2c(nn1)OC[N-]2       239
CC(C#N)[CH]S(C)(=O)=O   CC(C#N)[CH-]S(C)(=O)=O   256
[CH2]S(=O)(=O)CC(C)C#N  [CH2-]S(=O)(=O)CC(C)C#N  261